Calculated positions (Å), relaxed positions (Å), forces (eV/Å, ±0.009) and work on the way back, half of force times distance (eV), a distorted molecule. Atoms in the order of the SMILES, hydrogens last

# N#CCC(=O)C(=O)CCO

N1: at (3.433, 2.321, -2.518); relaxed (3.343, 2.318, -2.505); force (-10.147, -0.322, 5.773); work (0.495)
C2: at (2.256, 2.258, -1.801); relaxed (2.457, 2.103, -1.795); force (14.852, 1.009, -9.280); work (1.387)
C3: at (1.394, 1.890, -0.889); relaxed (1.336, 1.850, -0.900); force (-7.775, -4.610, -0.581); work (0.321)
C4: at (0.865, 0.133, -0.692); relaxed (1.054, 0.368, -0.734); force (9.472, 0.868, -7.402); work (1.153)
O5: at (1.735, -0.585, -1.271); relaxed (1.681, -0.510, -1.268); force (-4.184, 1.121, 2.751); work (0.159)
C6: at (-0.272, -0.032, 0.122); relaxed (-0.118, 0.039, 0.201); force (2.704, -9.402, 0.216); work (-0.117)
O7: at (-0.499, 0.957, 0.598); relaxed (-0.689, 0.953, 0.757); force (-4.859, 7.798, 5.168); work (0.857)
C8: at (-0.521, -1.630, 0.604); relaxed (-0.480, -1.407, 0.355); force (7.412, 4.662, -11.763); work (2.136)
C9: at (-1.436, -1.731, 1.515); relaxed (-1.604, -1.614, 1.354); force (-9.922, -0.420, 0.076); work (0.803)
O10: at (-2.908, -0.889, 1.210); relaxed (-2.809, -1.010, 0.931); force (1.986, 1.373, -0.636); work (0.104)
H11: at (1.336, 2.272, -0.001); relaxed (1.528, 2.285, 0.081); force (1.175, 2.073, 5.513); work (0.352)
H12: at (0.400, 2.314, -1.148); relaxed (0.436, 2.341, -1.273); force (0.004, -0.257, -0.625); work (0.036)
H13: at (0.531, -2.081, 0.687); relaxed (0.422, -1.955, 0.639); force (-1.631, 0.653, 0.198); work (0.125)
H14: at (-0.786, -1.764, -0.647); relaxed (-0.760, -1.787, -0.631); force (0.001, -1.154, 3.414); work (0.041)
H15: at (-1.976, -2.602, 1.306); relaxed (-1.809, -2.677, 1.450); force (-0.654, -1.783, 1.434); work (0.116)
H16: at (-1.313, -1.340, 2.397); relaxed (-1.302, -1.239, 2.335); force (1.072, 1.130, 5.069); work (-0.094)
H17: at (-2.827, 0.123, 1.018); relaxed (-2.686, -0.060, 1.006); force (0.495, -2.739, 0.673); work (0.281)

Sum of the work: 8.153 eV. Energy above the relaxed shape: 9.148 eV